Calculated bond lengths and angles of CC(=O)N/C=C\[C@H](N)C[Si](C)(C)c1nnno1 (gas phase, atoms numbered as in the SMILES, hydrogens last)

bond,length (Å)
C1-C2,1.505
C2=O3,1.215
C2-N4,1.377
N4-C5,1.387
C5=C6,1.340
C6-C7,1.504
C7-N8,1.470
C7-C9,1.536
C9-Si10,1.877
Si10-C11,1.861
Si10-C12,1.851
Si10-C13,1.901
C13:N14,1.302
N14:N15,1.387
N15:N16,1.242
N16:O17,1.434
O17:C13,1.332
C1-H18,1.089
C1-H19,1.090
C1-H20,1.084
N4-H21,1.009
C5-H22,1.080
C6-H23,1.082
C7-H24,1.097
N8-H25,1.013
N8-H26,1.014
C9-H27,1.095
C9-H28,1.097
C11-H29,1.090
C11-H30,1.090
C11-H31,1.091
C12-H32,1.087
C12-H33,1.091
C12-H34,1.091

angle,value (degrees)
C1-C2-O3,123.7
C1-C2-N4,114.2
O3-C2-N4,122.2
C2-N4-C5,121.6
N4-C5-C6,126.8
C5-C6-C7,128.8
C6-C7-N8,111.4
C6-C7-C9,112.5
N8-C7-C9,109.4
C7-C9-Si10,120.2
C9-Si10-C11,107.7
C9-Si10-C12,116.9
C9-Si10-C13,106.7
C11-Si10-C12,111.7